## Calculated enthalpies of homolysis of C#CNc1cccnc1 (isolated molecules, 298.15 K, from a machine-learned potential, ±0.5 kcal/mol)

bond: radicals formed; enthalpy of homolysis (kcal/mol)
C-H: [C]#CNc1cccnc1 + [H]; 117.1
C-H: C#CNc1[c]ccnc1 + [H]; 113.5
C-H: C#CNc1c[c]cnc1 + [H]; 113.1
C-H: C#CNc1cc[c]nc1 + [H]; 108.7
C-N: [C]#C + [NH]c1cccnc1; 107.2
C-H: C#CNc1[c]nccc1 + [H]; 106.2
C-N: C#C[NH] + [c]1cccnc1; 86.1
N-H: C#C[N]c1cccnc1 + [H]; 80.9